Electron affinities of radicals, calculated (isolated molecules, 298.15 K, from a machine-learned potential, ±0.02 eV):

| radical | anion | electron affinity (eV) |
| --- | --- | --- |
| N#C[CH]CC(N)=O | N#C[CH-]CC(N)=O | 1.936 |
| N#CC[CH]C(N)=O | N#CC[CH-]C(N)=O | 2.092 |
| COC(=O)C=CCC[O] | COC(=O)C=CCC[O-] | 2.229 |
| [CH2]C(=O)OC(O)Cl | [CH2-]C(=O)OC(O)Cl | 2.672 |
| O=C1OC[C]1C(F)F | O=C1OC[C-]1C(F)F | 2.776 |
| [C]#CCCN=CC=C | [C-]#CCCN=CC=C | 3.034 |